# Enthalpies of isomers, computed (isolated molecules, 298.15 K, from a machine-learned potential, ±1.7 kJ/mol)

## C8H6BrClS

| isomer | enthalpy above the lowest of these (kJ/mol) |
| --- | --- |
| S=C(Br)Cc1ccc(Cl)cc1 | 3.4 |
| S=C(CBr)c1ccc(Cl)cc1 | 0.0 |

## C8H13F2N7O5

| isomer | enthalpy above the lowest of these (kJ/mol) |
| --- | --- |
| CCOc1nc(C(F)(F)N(O)CCN)n(/C(=N/O)[N+](=O)[O-])n1 | 19.8 |
| CCOc1nc(C(F)(F)N(O)CCN)n(/C(=N\O)[N+](=O)[O-])n1 | 0.0 |